Calculated conformers (gas phase, atoms numbered as in the SMILES, hydrogens last, from a machine-learned potential, ±0.1 kcal/mol)

CC#CCOC(=N)CCCl:

conformer,shape,ΔE (kcal/mol)
1,C3-C4-O5-C6 179°; C4-O5-C6-N7 2°; O5-C6-C8-C9 55°; C6-C8-C9-Cl10 64°,0.00
2,C3-C4-O5-C6 -179°; C4-O5-C6-N7 -2°; O5-C6-C8-C9 -55°; C6-C8-C9-Cl10 -63°,0.00
3,C3-C4-O5-C6 -179°; C4-O5-C6-N7 0°; O5-C6-C8-C9 -58°; C6-C8-C9-Cl10 -179°,0.39
4,C3-C4-O5-C6 -80°; C4-O5-C6-N7 -8°; O5-C6-C8-C9 -67°; C6-C8-C9-Cl10 -65°,0.62
5,C3-C4-O5-C6 80°; C4-O5-C6-N7 5°; O5-C6-C8-C9 65°; C6-C8-C9-Cl10 179°,0.83

CC#CCOC(=N)CCc1ccccc1:

conformer,shape,ΔE (kcal/mol)
1,C3-C4-O5-C6 172°; C4-O5-C6-N7 3°; O5-C6-C8-C9 54°; C6-C8-C9-C10 59°; C8-C9-C10-C11 -94°,0.00
2,C3-C4-O5-C6 -179°; C4-O5-C6-N7 0°; O5-C6-C8-C9 -64°; C6-C8-C9-C10 179°; C8-C9-C10-C11 93°,0.86
3,C3-C4-O5-C6 -178°; C4-O5-C6-N7 0°; O5-C6-C8-C9 67°; C6-C8-C9-C10 -179°; C8-C9-C10-C11 -85°,0.89
4,C3-C4-O5-C6 180°; C4-O5-C6-N7 4°; O5-C6-C8-C9 103°; C6-C8-C9-C10 -59°; C8-C9-C10-C11 -86°,1.26
5,C3-C4-O5-C6 179°; C4-O5-C6-N7 -1°; O5-C6-C8-C9 173°; C6-C8-C9-C10 67°; C8-C9-C10-C11 53°,1.34

CC#CCOC(=N)COC(F)(F)F:

conformer,shape,ΔE (kcal/mol)
1,C3-C4-O5-C6 -177°; C4-O5-C6-N7 0°; O5-C6-C8-O9 -180°; C6-C8-O9-C10 176°; C8-O9-C10-F11 59°,0.00
2,C3-C4-O5-C6 180°; C4-O5-C6-N7 1°; O5-C6-C8-O9 180°; C6-C8-O9-C10 109°; C8-O9-C10-F11 -56°,0.43
3,C3-C4-O5-C6 -79°; C4-O5-C6-N7 -4°; O5-C6-C8-O9 -180°; C6-C8-O9-C10 -177°; C8-O9-C10-F11 -179°,0.45
4,C3-C4-O5-C6 123°; C4-O5-C6-N7 3°; O5-C6-C8-O9 -178°; C6-C8-O9-C10 105°; C8-O9-C10-F11 -56°,1.87

CC#CCOC(=N)COc1ccccc1:

conformer,shape,ΔE (kcal/mol)
1,C3-C4-O5-C6 -180°; C4-O5-C6-N7 0°; O5-C6-C8-O9 -179°; C6-C8-O9-C10 -178°; C8-O9-C10-C11 179°,0.00
2,C3-C4-O5-C6 -179°; C4-O5-C6-N7 0°; O5-C6-C8-O9 -178°; C6-C8-O9-C10 179°; C8-O9-C10-C11 3°,0.02
3,C3-C4-O5-C6 180°; C4-O5-C6-N7 -2°; O5-C6-C8-O9 173°; C6-C8-O9-C10 -82°; C8-O9-C10-C11 -170°,0.03
4,C3-C4-O5-C6 178°; C4-O5-C6-N7 1°; O5-C6-C8-O9 -173°; C6-C8-O9-C10 81°; C8-O9-C10-C11 173°,0.03
5,C3-C4-O5-C6 -80°; C4-O5-C6-N7 -5°; O5-C6-C8-O9 177°; C6-C8-O9-C10 180°; C8-O9-C10-C11 180°,0.54

CC#CCOC(=N)CS(C)(=O)=O:

conformer,shape,ΔE (kcal/mol)
1,C3-C4-O5-C6 -78°; C4-O5-C6-N7 -6°; O5-C6-C8-S9 -117°; C6-C8-S9-C10 55°,0.00
2,C3-C4-O5-C6 -180°; C4-O5-C6-N7 2°; O5-C6-C8-S9 -131°; C6-C8-S9-C10 58°; hydrogen bond N7-H···O12 2.26 Å,0.39
3,C3-C4-O5-C6 -180°; C4-O5-C6-N7 -2°; O5-C6-C8-S9 132°; C6-C8-S9-C10 -58°; hydrogen bond N7-H···O11 2.25 Å,0.40
4,C3-C4-O5-C6 179°; C4-O5-C6-N7 -1°; O5-C6-C8-S9 129°; C6-C8-S9-C10 -58°; hydrogen bond N7-H···O11 2.28 Å,0.40
5,C3-C4-O5-C6 -177°; C4-O5-C6-N7 0°; O5-C6-C8-S9 138°; C6-C8-S9-C10 178°; hydrogen bond N7-H···O11 2.25 Å,2.51

CC#CCOC(=N)Cc1ccc(C(F)(F)F)cc1:

conformer,shape,ΔE (kcal/mol)
1,C3-C4-O5-C6 -179°; C4-O5-C6-N7 0°; O5-C6-C8-C9 -179°; C6-C8-C9-C10 -89°; C11-C12-C13-F14 -137°,0.00
2,C3-C4-O5-C6 180°; C4-O5-C6-N7 0°; O5-C6-C8-C9 180°; C6-C8-C9-C10 -89°; C11-C12-C13-F14 -31°,0.00
3,C3-C4-O5-C6 -176°; C4-O5-C6-N7 -3°; O5-C6-C8-C9 -68°; C6-C8-C9-C10 -98°; C11-C12-C13-F14 8°,0.89
4,C3-C4-O5-C6 -179°; C4-O5-C6-N7 -2°; O5-C6-C8-C9 -73°; C6-C8-C9-C10 -100°; C11-C12-C13-F14 61°,0.91
5,C3-C4-O5-C6 -175°; C4-O5-C6-N7 -3°; O5-C6-C8-C9 -67°; C6-C8-C9-C10 83°; C11-C12-C13-F14 -137°,0.92